Electron affinities of radicals (calculated, isolated molecules, 298.15 K, ±2 kJ/mol):

radical: anion, electron affinity (kJ/mol)
- COCC1COC(=O)[C]1CO: COCC1COC(=O)[C-]1CO, 198.2
- COCC1COC(=O)C1C[O]: COCC1COC(=O)C1C[O-], 246.3